## Calculated deprotonation enthalpies (isolated molecules, 298.15 K, ±3 kJ/mol)

### CC(=O)Nc1nc2ccc(C(C)C)cc2[nH]1

ion formed: atom | deprotonation enthalpy (kJ/mol)
- CC(=O)Nc1nc2ccc(C(C)C)cc2[n-]1: N | 1404.0
- CC(=O)[N-]c1nc2ccc(C(C)C)cc2[nH]1: N | 1408.7
- [CH2-]C(=O)Nc1nc2ccc(C(C)C)cc2[nH]1: C | 1480.2

### CC(=O)Nc1nc2ccc(C(F)(F)F)cc2[nH]1

- CC(=O)Nc1nc2ccc(C(F)(F)F)cc2[n-]1: N | 1369.4
- CC(=O)[N-]c1nc2ccc(C(F)(F)F)cc2[nH]1: N | 1379.3
- [CH2-]C(=O)Nc1nc2ccc(C(F)(F)F)cc2[nH]1: C | 1453.8

### CC(=O)Nc1nc2ccc(C)cc2[nH]1

- CC(=O)Nc1nc2ccc(C)cc2[n-]1: N | 1406.4
- CC(=O)[N-]c1nc2ccc(C)cc2[nH]1: N | 1410.4
- [CH2-]C(=O)Nc1nc2ccc(C)cc2[nH]1: C | 1481.9

### CC(=O)Nc1nc2ccc(C3CC3)cc2[nH]1

- CC(=O)Nc1nc2ccc(C3CC3)cc2[n-]1: N | 1405.5
- CC(=O)[N-]c1nc2ccc(C3CC3)cc2[nH]1: N | 1409.0
- [CH2-]C(=O)Nc1nc2ccc(C3CC3)cc2[nH]1: C | 1480.5

### CC(=O)Nc1nc2ccc(CN)cc2[nH]1

- CC(=O)Nc1nc2ccc(CN)cc2[n-]1: N | 1395.4
- CC(=O)[N-]c1nc2ccc(CN)cc2[nH]1: N | 1401.2
- [CH2-]C(=O)Nc1nc2ccc(CN)cc2[nH]1: C | 1473.6
- CC(=O)Nc1nc2ccc(C[NH-])cc2[nH]1: N | 1632.7

### CC(=O)Nc1nc2ccc(Cl)cc2[nH]1

- CC(=O)Nc1nc2ccc(Cl)cc2[n-]1: N | 1381.7
- CC(=O)[N-]c1nc2ccc(Cl)cc2[nH]1: N | 1390.7
- [CH2-]C(=O)Nc1nc2ccc(Cl)cc2[nH]1: C | 1464.3

### CC(=O)Nc1nc2ccc(F)cc2[nH]1

- CC(=O)Nc1nc2ccc(F)cc2[n-]1: N | 1389.0
- CC(=O)[N-]c1nc2ccc(F)cc2[nH]1: N | 1397.2
- [CH2-]C(=O)Nc1nc2ccc(F)cc2[nH]1: C | 1470.0

### CC(=O)Nc1nc2ccc(N(C)C)cc2[nH]1

- CC(=O)Nc1nc2ccc(N(C)C)cc2[n-]1: N | 1408.8
- CC(=O)[N-]c1nc2ccc(N(C)C)cc2[nH]1: N | 1412.3
- [CH2-]C(=O)Nc1nc2ccc(N(C)C)cc2[nH]1: C | 1484.0

### CC(=O)Nc1nc2ccc(N)cc2[nH]1

- CC(=O)Nc1nc2ccc(N)cc2[n-]1: N | 1411.0
- CC(=O)[N-]c1nc2ccc(N)cc2[nH]1: N | 1415.6
- [CH2-]C(=O)Nc1nc2ccc(N)cc2[nH]1: C | 1486.9
- CC(=O)Nc1nc2ccc([NH-])cc2[nH]1: N | 1532.6

### CC(=O)Nc1nc2ccc(OC(C)=O)cc2[nH]1

- CC(=O)Nc1nc2ccc(OC(C)=O)cc2[n-]1: N | 1383.5
- CC(=O)[N-]c1nc2ccc(OC(C)=O)cc2[nH]1: N | 1394.7
- [CH2-]C(=O)Nc1nc2ccc(OC(C)=O)cc2[nH]1: C | 1468.7
- [CH2-]C(=O)Oc1ccc2nc(NC(C)=O)[nH]c2c1: C | 1516.4

### CC(=O)Nc1nc2ccc(S(C)(=O)=O)cc2[nH]1

- CC(=O)Nc1nc2ccc(S(C)(=O)=O)cc2[n-]1: N | 1356.7
- CC(=O)[N-]c1nc2ccc(S(C)(=O)=O)cc2[nH]1: N | 1368.5
- [CH2-]C(=O)Nc1nc2ccc(S(C)(=O)=O)cc2[nH]1: C | 1444.4
- [CH2-]S(=O)(=O)c1ccc2nc(NC(C)=O)[nH]c2c1: C | 1528.1

### CC(=O)Nc1nc2ccc(S)cc2[nH]1

- CC(=O)Nc1nc2ccc(S)cc2[n-]1: N | 1384.2
- CC(=O)[N-]c1nc2ccc(S)cc2[nH]1: N | 1391.8
- CC(=O)Nc1nc2ccc([S-])cc2[nH]1: S | 1422.8
- [CH2-]C(=O)Nc1nc2ccc(S)cc2[nH]1: C | 1465.2